Computed proton affinities (gas phase, 298.15 K, ±0.5 kcal/mol)

NCc1ccc(-c2ccccc2)s1

ion formed: atom, proton affinity (kcal/mol)
[NH3+]Cc1ccc(-c2ccccc2)s1: N, 220.6

NCc1ccc(Br)s1

[NH3+]Cc1ccc(Br)s1: N, 216.2

NCc1ccc(C(=O)O)s1

[NH3+]Cc1ccc(C(=O)O)s1: N, 214.8
NCc1ccc(C(O)=[OH+])s1: O, 205.4

NCc1ccc(CN)s1

NCc1ccc(C[NH3+])s1: N, 222.7

NCc1ccc(S)s1

[NH3+]Cc1ccc(S)s1: N, 216.9
NCc1ccc([SH2+])s1: S, 192.0

NCc1ccc([N+](=O)[O-])s1

[NH3+]Cc1ccc([N+](=O)[O-])s1: N, 209.2